Calculated conformers of CC[C@H]1CC[C@H](B(O)O)[C@@H](NS(=O)(=O)C2CCCCCCC2)N1 (gas phase, atoms numbered as in the SMILES, hydrogens last, from a machine-learned potential, ±0.4 kJ/mol)

| conformer | shape | energy above the lowest (kJ/mol) |
| --- | --- | --- |
| 1 | C1-C2-C3-C4 63°; C5-C6-B7-O8 -33°; C6-B7-O8-H35 -178°; C6-B7-O9-H36 9°; C6-C10-N11-S12 60°; C2 on C3 equatorial; B7 on C6 equatorial; N11 on C10 equatorial; hydrogen bond O9-H···O14 1.92 Å | 0.0 |
| 2 | C1-C2-C3-C4 63°; C5-C6-B7-O8 153°; C6-B7-O8-H35 169°; C6-B7-O9-H36 -172°; C6-C10-N11-S12 -107°; C2 on C3 equatorial; B7 on C6 equatorial; N11 on C10 equatorial | 18.9 |
| 3 | C1-C2-C3-C4 175°; C5-C6-B7-O8 -145°; C6-B7-O8-H35 -4°; C6-B7-O9-H36 179°; C6-C10-N11-S12 171°; C2 on C3 equatorial; B7 on C6 equatorial; N11 on C10 equatorial | 23.2 |
| 4 | C1-C2-C3-C4 171°; C5-C6-B7-O8 -180°; C6-B7-O8-H35 -3°; C6-B7-O9-H36 178°; C6-C10-N11-S12 -72°; hydrogen bond O8-H···O13 1.89 Å | 29.3 |
| 5 | C1-C2-C3-C4 61°; C5-C6-B7-O8 48°; C6-B7-O8-H35 0°; C6-B7-O9-H36 -176°; C6-C10-N11-S12 -73° | 41.9 |